Acidities (calculated, isolated molecules, 298.15 K, machine-learned potential, ±0.6 kcal/mol)

**C#Cc1cc2cccc(S)c2[nH]1**

ion formed: atom | deprotonation enthalpy (kcal/mol)
- C#Cc1cc2cccc([S-])c2[nH]1: S | 331.4
- C#Cc1cc2cccc(S)c2[n-]1: N | 337.4
- [C-]#Cc1cc2cccc(S)c2[nH]1: C | 362.4

**C#Cc1cc2cccc(SC)c2[nH]1**

- C#Cc1cc2cccc(SC)c2[n-]1: N | 340.5
- [C-]#Cc1cc2cccc(SC)c2[nH]1: C | 362.8

**C#Cc1cccc2cc(-c3ccccc3)[nH]c12**

- C#Cc1cccc2cc(-c3ccccc3)[n-]c12: N | 341.3
- [C-]#Cc1cccc2cc(-c3ccccc3)[nH]c12: C | 364.6

**C#Cc1cccc2cc(C(C)C)[nH]c12**

- C#Cc1cccc2cc(C(C)C)[n-]c12: N | 346.1
- [C-]#Cc1cccc2cc(C(C)C)[nH]c12: C | 366.7